Geometry (computed, gas phase, Å, at the energy minimum):

20
C5H11NO3
H -0.179 -0.857 2.382
C 0.086 -0.750 1.326
O -1.075 -0.850 0.539
N 0.411 1.917 -2.614
O 1.006 -1.761 1.060
H -0.906 1.622 -1.018
C -1.788 -2.053 0.770
H 0.240 1.017 -3.043
H -2.681 -2.012 0.155
O 1.708 0.025 -0.996
C 0.153 1.827 -1.197
H -1.190 -2.921 0.498
C 0.647 0.639 1.042
C 0.922 0.769 -0.440
H 1.392 2.106 -2.770
H 1.582 0.759 1.588
H 0.353 2.790 -0.718
H -0.064 1.393 1.373
H 1.460 -1.526 0.239
H -2.076 -2.133 1.822
SMILES: CO[C@@H](O)CC(=O)CN